Calculated enthalpies of homolysis (isolated molecules, 298.15 K, machine-learned potential, ±2 kJ/mol)

CN(C)c1ccc(CN)cn1

bond,radicals formed,enthalpy of homolysis (kJ/mol)
C-N,methyl radical ([CH3]) + C[N]c1ccc(CN)cn1,306.7
C-N,C[N]C + NCc1cc[c]nc1,400.5
C-C,CN(C)c1cc[c]cn1 + [CH2]N,406.3
C-N,[CH2]c1ccc(N(C)C)nc1 + amino radical ([NH2]),303.8
C-H,[CH2]N(C)c1ccc(CN)cn1 + hydrogen atom ([H]),379.9
C-H,CN(C)c1[c]cc(CN)cn1 + hydrogen atom ([H]),463.6
C-H,CN(C)c1c[c]c(CN)cn1 + hydrogen atom ([H]),467.2
C-H,CN(C)c1ccc([CH]N)cn1 + hydrogen atom ([H]),340.2
N-H,CN(C)c1ccc(C[NH])cn1 + hydrogen atom ([H]),420.6
C-H,CN(C)c1ccc(CN)[c]n1 + hydrogen atom ([H]),445.5

CC(=O)ON1CC(O)CC1=O

bond,radicals formed,enthalpy of homolysis (kJ/mol)
C-C,methyl radical ([CH3]) + O=[C]ON1CC(O)CC1=O,406.6
C-O,acetyl radical (C[C]=O) + [O]N1CC(O)CC1=O,299.5
N-O,CC([O])=O + O=C1CC(O)C[N]1,255.0
C-O,CC(=O)ON1C[CH]CC1=O + hydroxyl radical ([OH]),398.0
C-H,[CH2]C(=O)ON1CC(O)CC1=O + hydrogen atom ([H]),414.4
C-H,CC(=O)ON1[CH]C(O)CC1=O + hydrogen atom ([H]),395.4
C-H,CC(=O)ON1C[C](O)CC1=O + hydrogen atom ([H]),404.6
O-H,CC(=O)ON1CC([O])CC1=O + hydrogen atom ([H]),450.9
C-H,CC(=O)ON1CC(O)[CH]C1=O + hydrogen atom ([H]),408.5

NC(=O)c1cc(Cl)ccn1

bond,radicals formed,enthalpy of homolysis (kJ/mol)
C-N,amino radical ([NH2]) + O=[C]c1cc(Cl)ccn1,441.1
C-C,N[C]=O + Clc1c[c]ncc1,417.9
C-Cl,NC(=O)c1c[c]ccn1 + chlorine atom ([Cl]),401.2
N-H,[NH]C(=O)c1cc(Cl)ccn1 + hydrogen atom ([H]),488.2
C-H,NC(=O)c1[c]c(Cl)ccn1 + hydrogen atom ([H]),491.4
C-H,NC(=O)c1cc(Cl)[c]cn1 + hydrogen atom ([H]),483.9
C-H,NC(=O)c1cc(Cl)c[c]n1 + hydrogen atom ([H]),454.2

C=Cc1cccc(OCN(C)C)c1

bond,radicals formed,enthalpy of homolysis (kJ/mol)
C-C,vinyl radical ([CH]=C) + CN(C)COc1c[c]ccc1,484.1
C-O,C=Cc1c[c]ccc1 + CN(C)C[O],424.4
C-O,C=Cc1cccc([O])c1 + [CH2]N(C)C,265.4
C-N,[CH2]Oc1cccc(C=C)c1 + C[N]C,342.5
C-N,C=Cc1cccc(OC[N]C)c1 + methyl radical ([CH3]),340.2
C-H,[CH]=Cc1cccc(OCN(C)C)c1 + hydrogen atom ([H]),463.5
C-H,C=[C]c1cccc(OCN(C)C)c1 + hydrogen atom ([H]),435.1
C-H,C=Cc1[c]ccc(OCN(C)C)c1 + hydrogen atom ([H]),476.6
C-H,C=Cc1c[c]cc(OCN(C)C)c1 + hydrogen atom ([H]),471.0
C-H,C=Cc1cc[c]c(OCN(C)C)c1 + hydrogen atom ([H]),471.6
C-H,C=Cc1cccc(O[CH]N(C)C)c1 + hydrogen atom ([H]),394.0
C-H,[CH2]N(C)COc1cccc(C=C)c1 + hydrogen atom ([H]),393.5
C-H,C=Cc1[c]c(OCN(C)C)ccc1 + hydrogen atom ([H]),467.8

O=C(O)c1cccc(OCS)c1

bond,radicals formed,enthalpy of homolysis (kJ/mol)
C-O,O=[C]c1cccc(OCS)c1 + hydroxyl radical ([OH]),458.6
C-C,O=[C]O + SCOc1c[c]ccc1,447.8
C-O,O=C(O)c1c[c]ccc1 + [O]CS,422.4
C-O,[O]c1cccc(C(=O)O)c1 + [CH2]S,258.3
C-S,[CH2]Oc1cccc(C(=O)O)c1 + sulfanyl radical ([SH]),303.4
O-H,[O]C(=O)c1cccc(OCS)c1 + hydrogen atom ([H]),458.7
C-H,O=C(O)c1[c]ccc(OCS)c1 + hydrogen atom ([H]),480.4
C-H,O=C(O)c1c[c]cc(OCS)c1 + hydrogen atom ([H]),473.3
C-H,O=C(O)c1cc[c]c(OCS)c1 + hydrogen atom ([H]),471.4
C-H,O=C(O)c1cccc(O[CH]S)c1 + hydrogen atom ([H]),394.8
S-H,O=C(O)c1cccc(OC[S])c1 + hydrogen atom ([H]),364.3
C-H,O=C(O)c1[c]c(OCS)ccc1 + hydrogen atom ([H]),474.8

CC(Cc1ccccc1)[N+](=O)[O-]

bond,radicals formed,enthalpy of homolysis (kJ/mol)
C-C,methyl radical ([CH3]) + O=[N+]([O-])[CH]Cc1ccccc1,371.3
C-C,C[CH][N+](=O)[O-] + benzyl radical ([CH2]c1ccccc1),314.5
C-C,[CH2]C(C)[N+](=O)[O-] + phenyl radical ([c]1ccccc1),437.4
C-H,[CH2]C(Cc1ccccc1)[N+](=O)[O-] + hydrogen atom ([H]),431.3
C-H,C[C](Cc1ccccc1)[N+](=O)[O-] + hydrogen atom ([H]),392.2
C-H,CC([CH]c1ccccc1)[N+](=O)[O-] + hydrogen atom ([H]),374.5
C-H,CC(Cc1[c]cccc1)[N+](=O)[O-] + hydrogen atom ([H]),470.3
C-H,CC(Cc1c[c]ccc1)[N+](=O)[O-] + hydrogen atom ([H]),471.7
C-H,CC(Cc1cc[c]cc1)[N+](=O)[O-] + hydrogen atom ([H]),472.8
C-N,C[CH]Cc1ccccc1 + O=[N+][O-],264.9

CSC1CCN(N(C)C)C1

bond,radicals formed,enthalpy of homolysis (kJ/mol)
C-S,methyl radical ([CH3]) + CN(C)N1CCC([S])C1,310.4
C-S,C[S] + CN(C)N1C[CH]CC1,297.7
N-N,CSC1CC[N]C1 + C[N]C,228.8
C-N,C[N]N1CCC(SC)C1 + methyl radical ([CH3]),263.3
C-H,[CH2]SC1CCN(N(C)C)C1 + hydrogen atom ([H]),391.3
C-H,CS[C]1CCN(N(C)C)C1 + hydrogen atom ([H]),383.8
C-H,CSC1[CH]CN(N(C)C)C1 + hydrogen atom ([H]),409.8
C-H,CSC1C[CH]N(N(C)C)C1 + hydrogen atom ([H]),380.9
C-H,[CH2]N(C)N1CCC(SC)C1 + hydrogen atom ([H]),388.9
C-H,CSC1[CH]N(N(C)C)CC1 + hydrogen atom ([H]),376.2

NC1CCC([N+](=O)[O-])CC1

bond,radicals formed,enthalpy of homolysis (kJ/mol)
C-N,amino radical ([NH2]) + O=[N+]([O-])C1CC[CH]CC1,364.2
N-H,[NH]C1CCC([N+](=O)[O-])CC1 + hydrogen atom ([H]),423.2
C-H,N[C]1CCC([N+](=O)[O-])CC1 + hydrogen atom ([H]),381.9
C-H,NC1[CH]CC([N+](=O)[O-])CC1 + hydrogen atom ([H]),419.2
C-H,NC1C[CH]C([N+](=O)[O-])CC1 + hydrogen atom ([H]),417.6
C-H,NC1CC[C]([N+](=O)[O-])CC1 + hydrogen atom ([H]),394.5
C-N,NC1CC[CH]CC1 + O=[N+][O-],264.5